**Calculated effects of one substituent (isolated molecules, 298.15 K, ±0.5 kcal/mol)**

**Deprotonation enthalpy**

| substituent | molecule | product | deprotonation enthalpy (kcal/mol) |
| --- | --- | --- | --- |
| formyl | NC(CO)C(=O)OCC=O | NC(CO)C(=O)O[CH-]C=O | 345.7 |
| nitro | NC(CO)C(=O)OC[N+](=O)[O-] | NC(CO)C(=O)O[CH-][N+](=O)[O-] | 346.4 |
| acetyl | CC(=O)COC(=O)C(N)CO | CC(=O)[CH-]OC(=O)C(N)CO | 348.2 |
| carboxy | NC(CO)C(=O)OCC(=O)O | NC(CO)C(=O)O[CH-]C(=O)O | 353.6 |
| methylsulfonyl | CS(=O)(=O)COC(=O)C(N)CO | CS(=O)(=O)[CH-]OC(=O)C(N)CO | 356.6 |
| cyano | N#CCOC(=O)C(N)CO | N#C[CH-]OC(=O)C(N)CO | 358.0 |
| carbamoyl | NC(=O)COC(=O)C(N)CO | NC(=O)[CH-]OC(=O)C(N)CO | 359.9 |
| methoxycarbonyl | COC(=O)COC(=O)C(N)CO | COC(=O)[CH-]OC(=O)C(N)CO | 360.5 |

**Hydrogenation of the C=O bond with [H][H]**

| substituent | molecule | product | reaction enthalpy (kcal/mol) |
| --- | --- | --- | --- |
| methoxycarbonyl | COC(=O)CC(=O)C[Si](C)(C)C | COC(=O)CC(O)C[Si](C)(C)C | -15.0 |
| 2-thienyl | C[Si](C)(C)CC(=O)Cc1cccs1 | C[Si](C)(C)CC(O)Cc1cccs1 | -13.1 |
| carbamoyl | C[Si](C)(C)CC(=O)CC(N)=O | C[Si](C)(C)CC(O)CC(N)=O | -11.4 |
| H | CC(=O)C[Si](C)(C)C | CC(O)C[Si](C)(C)C | -10.5 |
| cyanomethyl | C[Si](C)(C)CC(=O)CCC#N | C[Si](C)(C)CC(O)CCC#N | -10.2 |
| hydroxymethyl | C[Si](C)(C)CC(=O)CCO | C[Si](C)(C)CC(O)CCO | -10.0 |
| ethyl | CCCC(=O)C[Si](C)(C)C | CCCC(O)C[Si](C)(C)C | -9.5 |

**Proton affinity**

| substituent | molecule | product | proton affinity (kcal/mol) |
| --- | --- | --- | --- |
| nitro | CC(C)(C)C1CN([N+](=O)[O-])CCO1 | CC(C)(C)C1CN([N+](=O)[O-])CC[OH+]1 | 190.4 |
| fluoro | CC(C)(C)C1CN(F)CCO1 | CC(C)(C)C1CN(F)CC[OH+]1 | 194.7 |
| trifluoromethyl | CC(C)(C)C1CN(C(F)(F)F)CCO1 | CC(C)(C)C1CN(C(F)(F)F)CC[OH+]1 | 196.8 |
| carboxy | CC(C)(C)C1CN(C(=O)O)CCO1 | CC(C)(C)C1CN(C(=O)O)CC[OH+]1 | 197.0 |
| ethynyl | C#CN1CCOC(C(C)(C)C)C1 | C#CN1CC[OH+]C(C(C)(C)C)C1 | 197.3 |
| acetyl | CC(=O)N1CCOC(C(C)(C)C)C1 | CC(=O)N1CC[OH+]C(C(C)(C)C)C1 | 197.5 |
| bromo | CC(C)(C)C1CN(Br)CCO1 | CC(C)(C)C1CN(Br)CC[OH+]1 | 197.9 |
| acetoxy | CC(=O)ON1CCOC(C(C)(C)C)C1 | CC(=O)ON1CC[OH+]C(C(C)(C)C)C1 | 198.4 |
| vinyl | C=CN1CCOC(C(C)(C)C)C1 | C=CN1CC[OH+]C(C(C)(C)C)C1 | 199.7 |
| methoxy | CON1CCOC(C(C)(C)C)C1 | CON1CC[OH+]C(C(C)(C)C)C1 | 199.9 |
| hydroxy | CC(C)(C)C1CN(O)CCO1 | CC(C)(C)C1CN(O)CC[OH+]1 | 201.4 |
| benzyl | CC(C)(C)C1CN(Cc2ccccc2)CCO1 | CC(C)(C)C1CN(Cc2ccccc2)CC[OH+]1 | 204.1 |